## Reaction thermochemistry (calculated, gas phase, 298.15 K, from a machine-learned potential, ±4 kJ/mol)

{"reaction": "C=Cc1cccc2ccc([N+](=O)[O-])cc12 + C=CC=C (1,3-butadiene) ⇌ O=[N+]([O-])c1ccc2cccc(C3CC=CCC3)c2c1", "reaction_enthalpy_kj_per_mol": -159, "gibbs_energy_of_reaction_kj_per_mol": -96}
{"reaction": "C=Cc1cccc2ccc([N+](=O)[O-])cc12 + Cl (hydrogen chloride) ⇌ O=[N+]([O-])c1ccc2cccc(CCCl)c2c1", "reaction_enthalpy_kj_per_mol": -56, "gibbs_energy_of_reaction_kj_per_mol": -11}
{"reaction": "C=Cc1cccc2ccc([N+](=O)[O-])cc12 + O[N+](=O)[O-] (nitric acid) ⇌ C=Cc1cccc2cc([N+](=O)[O-])c([N+](=O)[O-])cc12 + O (water)", "reaction_enthalpy_kj_per_mol": -83, "gibbs_energy_of_reaction_kj_per_mol": -76}
{"reaction": "C=Cc1cccc2ccc([N+](=O)[O-])cc12 + O (water) ⇌ CC(O)c1cccc2ccc([N+](=O)[O-])cc12", "reaction_enthalpy_kj_per_mol": -42, "gibbs_energy_of_reaction_kj_per_mol": 5}
{"reaction": "CC(=O)Nc1ccc2cccc(C(=O)O)c2c1 + CO (methanol) ⇌ COC(=O)c1cccc2ccc(NC(C)=O)cc12 + O (water)", "reaction_enthalpy_kj_per_mol": -20, "gibbs_energy_of_reaction_kj_per_mol": -14}
{"reaction": "CC(=O)Nc1ccc2cccc(C(=O)O)c2c1 + O (water) ⇌ CC(=O)O (acetic acid) + Nc1ccc2cccc(C(=O)O)c2c1", "reaction_enthalpy_kj_per_mol": 5, "gibbs_energy_of_reaction_kj_per_mol": -1}
{"reaction": "CC(=O)Nc1ccc2cccc(C(=O)O)c2c1 + O[N+](=O)[O-] (nitric acid) ⇌ CC(=O)Nc1ccc2cccc(C(=O)O)c2c1[N+](=O)[O-] + O (water)", "reaction_enthalpy_kj_per_mol": -95, "gibbs_energy_of_reaction_kj_per_mol": -85}
{"reaction": "CC(=O)Nc1ccc2cccc(C(=O)O)c2c1 + ClCl (chlorine) ⇌ O=C(CCl)Nc1ccc2cccc(C(=O)O)c2c1 + Cl (hydrogen chloride)", "reaction_enthalpy_kj_per_mol": -112, "gibbs_energy_of_reaction_kj_per_mol": -106}
{"reaction": "CC(=O)Nc1ccc2cccc(C(C)(C)C)c2c1 + O (water) ⇌ CC(=O)O (acetic acid) + CC(C)(C)c1cccc2ccc(N)cc12", "reaction_enthalpy_kj_per_mol": 10, "gibbs_energy_of_reaction_kj_per_mol": 4}
{"reaction": "CC(=O)Nc1ccc2cccc(C(C)(C)C)c2c1 + ClCl (chlorine) ⇌ CC(=O)Nc1ccc2c(Cl)ccc(C(C)(C)C)c2c1 + Cl (hydrogen chloride)", "reaction_enthalpy_kj_per_mol": -123, "gibbs_energy_of_reaction_kj_per_mol": -121}
{"reaction": "CC(=O)Nc1ccc2cccc(C(C)(C)C)c2c1 + ClCl (chlorine) ⇌ CC(=O)Nc1ccc2cccc(C(C)(C)CCl)c2c1 + Cl (hydrogen chloride)", "reaction_enthalpy_kj_per_mol": -121, "gibbs_energy_of_reaction_kj_per_mol": -117}
{"reaction": "CC(=O)Nc1ccc2cccc(C(C)(C)C)c2c1 + O[N+](=O)[O-] (nitric acid) ⇌ CC(=O)Nc1cc([N+](=O)[O-])c2cccc(C(C)(C)C)c2c1 + O (water)", "reaction_enthalpy_kj_per_mol": -110, "gibbs_energy_of_reaction_kj_per_mol": -104}
{"reaction": "CC(=O)Nc1ccc2cccc(C(C)=O)c2c1 + C (methane) ⇌ CC (ethane) + CC(=O)Nc1ccc2cccc(C=O)c2c1", "reaction_enthalpy_kj_per_mol": 28, "gibbs_energy_of_reaction_kj_per_mol": 24}
{"reaction": "CC(=O)Nc1ccc2cccc(C(C)=O)c2c1 + C (methane) ⇌ CC(=O)Nc1ccc2cccc(C)c2c1 + CC=O (acetaldehyde)", "reaction_enthalpy_kj_per_mol": 32, "gibbs_energy_of_reaction_kj_per_mol": 21}
{"reaction": "CC(=O)Nc1ccc2cccc(C(C)=O)c2c1 + ClCl (chlorine) ⇌ CC(=O)Nc1cc(Cl)c2cccc(C(C)=O)c2c1 + Cl (hydrogen chloride)", "reaction_enthalpy_kj_per_mol": -120, "gibbs_energy_of_reaction_kj_per_mol": -117}
{"reaction": "CC(=O)Nc1ccc2cccc(C(C)=O)c2c1 + CN (methylamine) ⇌ CN=C(C)c1cccc2ccc(NC(C)=O)cc12 + O (water)", "reaction_enthalpy_kj_per_mol": -1, "gibbs_energy_of_reaction_kj_per_mol": 4}
{"reaction": "CC(=O)Nc1ccc2cccc(C(F)(F)F)c2c1 + ClCl (chlorine) ⇌ CC(=O)Nc1ccc2cccc(C(F)(F)F)c2c1Cl + Cl (hydrogen chloride)", "reaction_enthalpy_kj_per_mol": -82, "gibbs_energy_of_reaction_kj_per_mol": -76}
{"reaction": "CC(=O)Nc1ccc2cccc(C(F)(F)F)c2c1 + ClCl (chlorine) ⇌ CC(=O)Nc1cc(Cl)c2cccc(C(F)(F)F)c2c1 + Cl (hydrogen chloride)", "reaction_enthalpy_kj_per_mol": -119, "gibbs_energy_of_reaction_kj_per_mol": -116}
{"reaction": "CC(=O)Nc1ccc2cccc(C(F)(F)F)c2c1 + O[N+](=O)[O-] (nitric acid) ⇌ CC(=O)Nc1cc([N+](=O)[O-])c2cccc(C(F)(F)F)c2c1 + O (water)", "reaction_enthalpy_kj_per_mol": -105, "gibbs_energy_of_reaction_kj_per_mol": -99}
{"reaction": "CC(=O)Nc1ccc2cccc(C(F)(F)F)c2c1 + ClCl (chlorine) ⇌ O=C(CCl)Nc1ccc2cccc(C(F)(F)F)c2c1 + Cl (hydrogen chloride)", "reaction_enthalpy_kj_per_mol": -112, "gibbs_energy_of_reaction_kj_per_mol": -106}
{"reaction": "CC(=O)Nc1ccc2cccc(C(N)=O)c2c1 + ClCl (chlorine) ⇌ NC(=O)c1cccc2ccc(NC(=O)CCl)cc12 + Cl (hydrogen chloride)", "reaction_enthalpy_kj_per_mol": -112, "gibbs_energy_of_reaction_kj_per_mol": -107}
{"reaction": "CC(=O)Nc1ccc2cccc(C(N)=O)c2c1 + ClCl (chlorine) ⇌ CC(=O)Nc1ccc2ccc(Cl)c(C(N)=O)c2c1 + Cl (hydrogen chloride)", "reaction_enthalpy_kj_per_mol": -114, "gibbs_energy_of_reaction_kj_per_mol": -112}
{"reaction": "CC(=O)Nc1ccc2cccc(C(N)=O)c2c1 + O (water) ⇌ CC(=O)O (acetic acid) + NC(=O)c1cccc2ccc(N)cc12", "reaction_enthalpy_kj_per_mol": 5, "gibbs_energy_of_reaction_kj_per_mol": -1}
{"reaction": "CC(=O)Nc1ccc2cccc(C(N)=O)c2c1 + O[N+](=O)[O-] (nitric acid) ⇌ CC(=O)Nc1ccc2ccc([N+](=O)[O-])c(C(N)=O)c2c1 + O (water)", "reaction_enthalpy_kj_per_mol": -108, "gibbs_energy_of_reaction_kj_per_mol": -101}
{"reaction": "CC(=O)Nc1ccc2cccc(C)c2c1 + C (methane) ⇌ CC (ethane) + Cc1cccc2ccc(NC=O)cc12", "reaction_enthalpy_kj_per_mol": 36, "gibbs_energy_of_reaction_kj_per_mol": 35}
{"reaction": "CC(=O)Nc1ccc2cccc(C)c2c1 + ClCl (chlorine) ⇌ CC(=O)Nc1ccc2cccc(CCl)c2c1 + Cl (hydrogen chloride)", "reaction_enthalpy_kj_per_mol": -112, "gibbs_energy_of_reaction_kj_per_mol": -109}
{"reaction": "CC(=O)Nc1ccc2cccc(C)c2c1 + O (water) ⇌ CC(=O)O (acetic acid) + Cc1cccc2ccc(N)cc12", "reaction_enthalpy_kj_per_mol": 8, "gibbs_energy_of_reaction_kj_per_mol": 2}
{"reaction": "CC(=O)Nc1ccc2cccc(C)c2c1 + O[N+](=O)[O-] (nitric acid) ⇌ CC(=O)Nc1cc2c(C)cccc2cc1[N+](=O)[O-] + O (water)", "reaction_enthalpy_kj_per_mol": -126, "gibbs_energy_of_reaction_kj_per_mol": -118}
{"reaction": "CC(=O)Nc1ccc2cccc(C3CC3)c2c1 + C (methane) ⇌ CC (ethane) + O=CNc1ccc2cccc(C3CC3)c2c1", "reaction_enthalpy_kj_per_mol": 36, "gibbs_energy_of_reaction_kj_per_mol": 35}
{"reaction": "CC(=O)Nc1ccc2cccc(C3CC3)c2c1 + [H][H] (hydrogen) ⇌ CC(=O)Nc1ccc2cccc(C(C)C)c2c1", "reaction_enthalpy_kj_per_mol": -150, "gibbs_energy_of_reaction_kj_per_mol": -116}
{"reaction": "CC(=O)Nc1ccc2cccc(C3CC3)c2c1 + ClCl (chlorine) ⇌ CC(=O)Nc1cc(Cl)c2cccc(C3CC3)c2c1 + Cl (hydrogen chloride)", "reaction_enthalpy_kj_per_mol": -122, "gibbs_energy_of_reaction_kj_per_mol": -119}
{"reaction": "CC(=O)Nc1ccc2cccc(C3CC3)c2c1 + [H][H] (hydrogen) ⇌ CCCc1cccc2ccc(NC(C)=O)cc12", "reaction_enthalpy_kj_per_mol": -151, "gibbs_energy_of_reaction_kj_per_mol": -118}
{"reaction": "CC(=O)Nc1ccc2cccc(C=O)c2c1 + ClCl (chlorine) ⇌ O=Cc1cccc2ccc(NC(=O)CCl)cc12 + Cl (hydrogen chloride)", "reaction_enthalpy_kj_per_mol": -111, "gibbs_energy_of_reaction_kj_per_mol": -106}
{"reaction": "CC(=O)Nc1ccc2cccc(C=O)c2c1 + O (water) ⇌ CC(=O)O (acetic acid) + Nc1ccc2cccc(C=O)c2c1", "reaction_enthalpy_kj_per_mol": 5, "gibbs_energy_of_reaction_kj_per_mol": -1}
{"reaction": "CC(=O)Nc1ccc2cccc(C=O)c2c1 + O[N+](=O)[O-] (nitric acid) ⇌ CC(=O)Nc1cc([N+](=O)[O-])c2cccc(C=O)c2c1 + O (water)", "reaction_enthalpy_kj_per_mol": -106, "gibbs_energy_of_reaction_kj_per_mol": -101}
{"reaction": "CC(=O)Nc1ccc2cccc(C=O)c2c1 + CN (methylamine) ⇌ CN=Cc1cccc2ccc(NC(C)=O)cc12 + O (water)", "reaction_enthalpy_kj_per_mol": -10, "gibbs_energy_of_reaction_kj_per_mol": -2}
{"reaction": "CC(=O)Nc1ccc2cccc(CN)c2c1 + O[N+](=O)[O-] (nitric acid) ⇌ CC(=O)Nc1cc([N+](=O)[O-])c2cccc(CN)c2c1 + O (water)", "reaction_enthalpy_kj_per_mol": -110, "gibbs_energy_of_reaction_kj_per_mol": -104}
{"reaction": "CC(=O)Nc1ccc2cccc(CN)c2c1 + O[N+](=O)[O-] (nitric acid) ⇌ CC(=O)Nc1cc2c(CN)cccc2cc1[N+](=O)[O-] + O (water)", "reaction_enthalpy_kj_per_mol": -125, "gibbs_energy_of_reaction_kj_per_mol": -117}
{"reaction": "CC(=O)Nc1ccc2cccc(CN)c2c1 + ClCl (chlorine) ⇌ CC(=O)Nc1ccc2cc(Cl)cc(CN)c2c1 + Cl (hydrogen chloride)", "reaction_enthalpy_kj_per_mol": -124, "gibbs_energy_of_reaction_kj_per_mol": -121}
{"reaction": "CC(=O)Nc1ccc2cccc(CN)c2c1 + ClCl (chlorine) ⇌ CC(=O)Nc1ccc2ccc(Cl)c(CN)c2c1 + Cl (hydrogen chloride)", "reaction_enthalpy_kj_per_mol": -121, "gibbs_energy_of_reaction_kj_per_mol": -119}
{"reaction": "CC(=O)Nc1ccc2cccc(Cl)c2c1 + ClCl (chlorine) ⇌ CC(=O)Nc1cc(Cl)c2cccc(Cl)c2c1 + Cl (hydrogen chloride)", "reaction_enthalpy_kj_per_mol": -120, "gibbs_energy_of_reaction_kj_per_mol": -117}
{"reaction": "CC(=O)Nc1ccc2cccc(Cl)c2c1 + ClCl (chlorine) ⇌ CC(=O)Nc1cc2c(Cl)cccc2cc1Cl + Cl (hydrogen chloride)", "reaction_enthalpy_kj_per_mol": -124, "gibbs_energy_of_reaction_kj_per_mol": -121}
{"reaction": "CC(=O)Nc1ccc2cccc(Cl)c2c1 + O (water) ⇌ CC(=O)O (acetic acid) + Nc1ccc2cccc(Cl)c2c1", "reaction_enthalpy_kj_per_mol": 4, "gibbs_energy_of_reaction_kj_per_mol": -2}
{"reaction": "CC(=O)Nc1ccc2cccc(Cl)c2c1 + O[N+](=O)[O-] (nitric acid) ⇌ CC(=O)Nc1cc([N+](=O)[O-])c2cccc(Cl)c2c1 + O (water)", "reaction_enthalpy_kj_per_mol": -107, "gibbs_energy_of_reaction_kj_per_mol": -101}
{"reaction": "CC(=O)Nc1ccc2cccc(NC(C)=O)c2c1 + O[N+](=O)[O-] (nitric acid) ⇌ CC(=O)Nc1ccc2c([N+](=O)[O-])ccc(NC(C)=O)c2c1 + O (water)", "reaction_enthalpy_kj_per_mol": -117, "gibbs_energy_of_reaction_kj_per_mol": -110}
{"reaction": "CC(=O)Nc1ccc2cccc(NC(C)=O)c2c1 + ClCl (chlorine) ⇌ CC(=O)Nc1ccc2cc(Cl)cc(NC(C)=O)c2c1 + Cl (hydrogen chloride)", "reaction_enthalpy_kj_per_mol": -123, "gibbs_energy_of_reaction_kj_per_mol": -121}
{"reaction": "CC(=O)Nc1ccc2cccc(NC(C)=O)c2c1 + O[N+](=O)[O-] (nitric acid) ⇌ CC(=O)Nc1cc([N+](=O)[O-])c2cccc(NC(C)=O)c2c1 + O (water)", "reaction_enthalpy_kj_per_mol": -108, "gibbs_energy_of_reaction_kj_per_mol": -101}